# Isomers, calculated (isolated molecules, 298.15 K)

## C12H22N2 (±1 kJ/mol)

isomer: relative enthalpy (kJ/mol)
C1CN[C@H]2CCN[C@H]3CCC[C@H]3[C@@H]2C1: 0
C1CN[C@H]2CCN[C@H]3CCC[C@@H]3[C@@H]2C1: 7
C1CN[C@H]2CCN[C@H]3CCC[C@H]3[C@H]2C1: 12
C1CN[C@H]2CCN[C@@H]3CCC[C@H]3[C@H]2C1: 17

## C16H19N5S2 (±1.4 kJ/mol)

C#C[C@H](Nc1nnc[nH]1)c1ccccc1N(C)[C@H]1SSC[C@@H]1C: 0
C#C[C@H](Nc1nnc[nH]1)c1ccccc1N(C)[C@@H]1SSC[C@H]1C: 2
C#C[C@H](Nc1nnc[nH]1)c1ccccc1N(C)[C@H]1SSC[C@H]1C: 8
C#C[C@H](Nc1nnc[nH]1)c1ccccc1N(C)[C@@H]1SSC[C@@H]1C: 9

## C6H13NOS (±0.8 kJ/mol)

N[C@H]1CSC[C@@H]1CCO: 0
N[C@H]1CSC[C@H]1CCO: 4

## C18H24N6 (±1.4 kJ/mol)

C#C[C@H]1CCCC[C@@H]1CNc1nc(CNc2cnccn2)[nH]c1C: 0
C#C[C@H]1CCCC[C@H]1CNc1nc(CNc2cnccn2)[nH]c1C: 20

## C10H9F3 (±1 kJ/mol)

C/C=C/c1ccc(C(F)(F)F)cc1: 0
C/C=C\c1ccc(C(F)(F)F)cc1: 8

## C9H8N2 (±2 kJ/mol)

CC(=N)c1ccc(C#N)cc1: 0
N#CCC(=N)c1ccccc1: 20
N#Cc1ccc(CC=N)cc1: 25
N#Cc1ccc([C@H]2CN2)cc1: 89
N#C[C@H]1N[C@@H]1c1ccccc1: 97
N#Cc1ccc(N2CC2)cc1: 106
N#C[C@H]1CN1c1ccccc1: 123
C#CCC(=N)c1ccncc1: 178